# Geometry, computed (gas phase, Å, at the energy minimum)

29
C13H12N2OS
H 2.506 1.089 1.469
S -1.792 -0.090 -1.711
C 1.891 0.264 1.131
H 0.087 1.098 1.910
C -2.456 0.776 -0.378
H -2.245 -1.598 0.702
C -0.272 -0.795 0.959
H 4.269 0.129 0.255
N 3.863 -0.790 0.238
C -4.351 3.660 0.646
H -1.950 -0.902 2.305
C -3.048 1.912 -2.271
C -1.744 -0.791 1.243
C -3.125 1.887 -0.854
H 4.394 -2.726 -0.340
C 0.323 -1.846 0.275
C -3.789 2.842 -0.041
C 4.467 -1.703 -0.706
H -3.499 2.682 -2.881
C 2.495 -0.802 0.443
H 5.522 -1.458 -0.799
H 4.005 -1.659 -1.697
H 2.118 -2.690 -0.526
O -2.372 0.460 0.914
H -0.288 -2.666 -0.081
N -2.393 0.936 -2.860
H -4.845 4.378 1.251
C 0.535 0.263 1.387
C 1.691 -1.861 0.017

Structure: C#Cc1cnsc1OCc1ccc(NC)cc1